# Conformers of C#CC[C@H]1C=CCC[C@@H]1Oc1ccccc1 (calculated, gas phase, atoms numbered as in the SMILES, hydrogens last, machine-learned potential, ±0.1 kcal/mol)

| conformer | shape | ΔE (kcal/mol) |
| --- | --- | --- |
| 1 | C2-C3-C4-C5 -61°; C8-C9-O10-C11 80°; C9-O10-C11-C12 1° | 0.00 |
| 2 | C2-C3-C4-C5 63°; C8-C9-O10-C11 78°; C9-O10-C11-C12 2° | 0.06 |
| 3 | C2-C3-C4-C5 173°; C8-C9-O10-C11 162°; C9-O10-C11-C12 178° | 0.22 |
| 4 | C2-C3-C4-C5 -63°; C8-C9-O10-C11 85°; C9-O10-C11-C12 59° | 0.71 |